Computed deprotonation enthalpy by substituent (gas phase, 298.15 K, from a machine-learned potential, ±0.5 kcal/mol):

substituent: molecule; product; deprotonation enthalpy (kcal/mol)
- carboxy: O=C(O)CNC(=O)NCC1CC1; O=C(O)C[N-]C(=O)NCC1CC1; 339.3
- nitro: O=C(NCC1CC1)NC[N+](=O)[O-]; O=C([N-]C[N+](=O)[O-])NCC1CC1; 343.7
- cyano: N#CCNC(=O)NCC1CC1; N#CC[N-]C(=O)NCC1CC1; 344.8
- carbamoyl: NC(=O)CNC(=O)NCC1CC1; NC(=O)C[N-]C(=O)NCC1CC1; 348.2
- trifluoromethyl: O=C(NCC1CC1)NCC(F)(F)F; O=C([N-]CC(F)(F)F)NCC1CC1; 348.9
- mercapto: O=C(NCS)NCC1CC1; O=C([N-]CS)NCC1CC1; 351.5
- acetamido: CC(=O)NCNC(=O)NCC1CC1; CC(=O)NC[N-]C(=O)NCC1CC1; 351.6
- formyl: O=CCNC(=O)NCC1CC1; O=CC[N-]C(=O)NCC1CC1; 351.6
- acetyl: CC(=O)CNC(=O)NCC1CC1; CC(=O)C[N-]C(=O)NCC1CC1; 352.1
- fluoro: O=C(NCF)NCC1CC1; O=C([N-]CF)NCC1CC1; 353.1
- acetoxy: CC(=O)OCNC(=O)NCC1CC1; CC(=O)OC[N-]C(=O)NCC1CC1; 354.1
- ethynyl: C#CCNC(=O)NCC1CC1; C#CC[N-]C(=O)NCC1CC1; 354.2
- methoxy: COCNC(=O)NCC1CC1; COC[N-]C(=O)NCC1CC1; 356.6
- aminomethyl: NCCNC(=O)NCC1CC1; NCC[N-]C(=O)NCC1CC1; 358.0
- vinyl: C=CCNC(=O)NCC1CC1; C=CC[N-]C(=O)NCC1CC1; 358.4
- isopropyl: CC(C)CNC(=O)NCC1CC1; CC(C)C[N-]C(=O)NCC1CC1; 358.7
- cyclopropyl: O=C(NCC1CC1)NCC1CC1; O=C([N-]CC1CC1)NCC1CC1; 359.0
- ethyl: CCCNC(=O)NCC1CC1; CCC[N-]C(=O)NCC1CC1; 359.5
- methyl: CCNC(=O)NCC1CC1; CC[N-]C(=O)NCC1CC1; 360.3
- H: CNC(=O)NCC1CC1; C[N-]C(=O)NCC1CC1; 361.4